## Vibrations, calculated (isolated molecules, harmonic)

### CSC[C@@H](F)N=O, C3H6FNOS

Vibrational wavenumbers, cm⁻¹: 51, 87, 110, 179, 233, 255, 314, 370, 457, 719, 772, 783, 838, 852, 970, 986, 1049, 1162, 1199, 1256, 1313, 1364, 1388, 1447, 1475, 1495, 1612, 3053, 3057, 3082, 3123, 3144, 3167
Zero-point energy: 2.564 eV
Entropy at 298.15 K (vibrations below 60 cm^-1 counted as 60): 380.1 J/(mol K)
Rotational constants (GHz): 5.178, 1.171, 1.029

### O=C(O)[C@@H](Cc1ccccc1)NO, C9H11NO3

Vibrational wavenumbers, cm⁻¹: 35, 49, 60, 77, 120, 180, 203, 253, 278, 321, 351, 411, 431, 482, 524, 588, 622, 629, 654, 711, 760, 775, 814, 829, 860, 919, 930, 980, 989, 1006, 1019, 1050, 1058, 1078, 1106, 1166, 1169, 1176, 1200, 1222, 1238, 1296, 1309, 1332, 1357, 1372, 1374, 1436, 1488, 1493, 1512, 1534, 1634, 1655, 1812, 3050, 3101, 3115, 3168, 3174, 3187, 3196, 3208, 3461, 3760, 3840
Zero-point energy: 5.281 eV
Entropy at 298.15 K (vibrations below 60 cm^-1 counted as 60): 463.3 J/(mol K)
Rotational constants (GHz): 1.661, 0.480, 0.442

### C=CC[C@@](O)(CCC(C)=O)OC, C9H16O3

Vibrational wavenumbers, cm⁻¹: 21, 46, 61, 85, 101, 121, 174, 180, 201, 215, 245, 295, 343, 390, 410, 434, 453, 465, 539, 585, 618, 661, 679, 756, 783, 844, 917, 924, 939, 962, 977, 1010, 1020, 1037, 1085, 1107, 1121, 1139, 1184, 1193, 1214, 1226, 1245, 1276, 1321, 1330, 1349, 1384, 1392, 1421, 1444, 1456, 1469, 1474, 1476, 1482, 1485, 1488, 1511, 1524, 1696, 1763, 3027, 3030, 3040, 3048, 3054, 3088, 3100, 3105, 3108, 3120, 3139, 3142, 3153, 3167, 3236, 3658
Zero-point energy: 6.569 eV
Entropy at 298.15 K (vibrations below 60 cm^-1 counted as 60): 493.5 J/(mol K)
Rotational constants (GHz): 1.519, 0.557, 0.493

### CC(=O)O[C@@H]1NC(=O)[C@H]1C1CC1, C8H11NO3

Vibrational wavenumbers, cm⁻¹: 50, 58, 68, 84, 119, 138, 159, 206, 268, 356, 376, 409, 486, 549, 551, 609, 707, 708, 757, 802, 823, 842, 906, 918, 933, 1013, 1016, 1048, 1056, 1073, 1077, 1079, 1095, 1129, 1143, 1177, 1207, 1218, 1240, 1277, 1290, 1345, 1394, 1398, 1412, 1424, 1475, 1480, 1488, 1519, 1798, 1858, 3067, 3094, 3116, 3143, 3144, 3152, 3160, 3184, 3233, 3250, 3628
Zero-point energy: 5.070 eV
Entropy at 298.15 K (vibrations below 60 cm^-1 counted as 60): 458.1 J/(mol K)
Rotational constants (GHz): 2.069, 0.520, 0.475

### CO[C@@H]1C[C@H](S(C)(=O)=O)OC1=O, C6H10O5S

Vibrational wavenumbers, cm⁻¹: 44, 53, 83, 114, 171, 187, 188, 233, 249, 261, 299, 324, 358, 435, 491, 528, 540, 606, 640, 729, 768, 810, 823, 961, 975, 988, 993, 1044, 1087, 1110, 1152, 1184, 1187, 1193, 1211, 1254, 1282, 1324, 1332, 1350, 1354, 1389, 1399, 1459, 1465, 1482, 1498, 1500, 1525, 1873, 2973, 3017, 3064, 3078, 3084, 3109, 3162, 3167, 3169, 3184
Zero-point energy: 4.619 eV
Entropy at 298.15 K (vibrations below 60 cm^-1 counted as 60): 461.2 J/(mol K)
Rotational constants (GHz): 1.885, 0.492, 0.439

### COC(=O)CC(=O)OCCC(=O)O, C7H10O6

Vibrational wavenumbers, cm⁻¹: 26, 41, 62, 87, 102, 133, 150, 161, 175, 199, 288, 326, 373, 400, 434, 471, 594, 597, 622, 685, 706, 760, 798, 841, 854, 931, 942, 977, 1006, 1030, 1059, 1100, 1182, 1186, 1200, 1217, 1246, 1289, 1294, 1322, 1345, 1386, 1398, 1418, 1458, 1484, 1485, 1499, 1503, 1507, 1772, 1810, 1830, 3072, 3074, 3091, 3098, 3135, 3154, 3162, 3162, 3194, 3674
Zero-point energy: 4.871 eV
Entropy at 298.15 K (vibrations below 60 cm^-1 counted as 60): 487.7 J/(mol K)
Rotational constants (GHz): 1.195, 0.517, 0.392